A distorted molecule, calculated positions (Å) and forces (eV/Å, ±0.009). Atoms in the order of the SMILES, hydrogens last

Cc1ccc(-c2cc(C=O)[nH]n2)cc1:

Energy above the relaxed shape: 4.98 eV

atom x y z Fx Fy Fz
C1 2.59 0.17 3.66 2.19 7.96 -6.29
C2 1.73 0.17 2.43 -3.05 -3.29 2.11
C3 2.13 0.56 1.24 0.57 1.88 -2.29
C4 1.22 0.55 0.20 2.18 1.90 -5.73
C5 0.02 0.06 0.19 -8.30 -4.08 -0.24
C6 -1.04 -0.11 -1.07 3.08 -1.33 6.66
C7 -0.71 0.17 -2.34 3.09 3.16 0.44
C8 -1.89 0.04 -2.94 -3.60 -2.89 -4.62
C9 -2.30 -0.02 -4.41 2.62 2.21 1.31
O10 -3.38 -0.35 -4.77 -1.37 -0.77 -0.55
N11 -2.68 -0.68 -2.04 -5.33 1.74 -11.46
N12 -2.31 -0.76 -0.94 6.91 1.20 9.51
C13 -0.54 -0.60 1.36 3.76 0.98 3.46
C14 0.37 -0.54 2.52 1.61 2.53 -4.35
H15 3.64 0.14 3.38 0.09 -0.04 -0.27
H16 2.47 1.17 4.06 -0.23 -0.22 1.12
H17 2.42 -0.59 4.14 -2.05 -7.39 6.00
H18 3.03 1.08 0.93 0.55 -0.28 0.86
H19 1.47 0.92 -0.95 0.22 -0.51 3.17
H20 0.23 0.77 -2.56 -1.52 -1.11 -0.22
H21 -1.52 0.46 -5.13 -0.97 -0.93 0.92
H22 -3.63 -0.92 -2.28 0.18 -0.18 -0.24
H23 -1.48 -1.10 1.60 0.17 0.35 -1.07
H24 0.15 -0.92 3.46 -0.80 -0.92 1.79